**Computed bonds broken and formed (gas phase, 298.15 K, bond dissociation enthalpies in kJ/mol, ±2 kJ/mol)**

C#CC1COC(OC)C1 + O → C#CC1COC(O)C1 + CO
Broken: C-O in C#CC1COC(OC)C1 376.2, O-H in O 496.4
Formed: C-O in C#CC1COC(O)C1 413.3, O-H in CO 438.1
ΔH = 872.6 - 851.4 = 21.2 kJ/mol

C=CCN=CCC + N → CCC=NCN + C=C
Broken: C-C in C=CCN=CCC 372.2, N-H in N 448.6
Formed: C-N in CCC=NCN 321.8, C-H in C=C 462.1
ΔH = 820.8 - 783.9 = 36.9 kJ/mol